## Conformers, calculated (gas phase, atoms numbered as in the SMILES, hydrogens last, ±0.1 kcal/mol)

### CC(C)(C)[C@H]1C[C@@H](C(F)(F)F)CNC[C@H]2SC[C@@H](O)[C@H]21

| conformer | shape | ΔE (kcal/mol) |
| --- | --- | --- |
| 1 | C1-C2-C5-C6 65°; C6-C7-C8-F9 58°; C17-C18-O19-H43 86°; hydrogen bond O19-H···N13 1.82 Å | 0.00 |
| 2 | C1-C2-C5-C6 69°; C6-C7-C8-F9 -59°; C17-C18-O19-H43 93°; hydrogen bond O19-H···N13 1.86 Å | 4.80 |
| 3 | C1-C2-C5-C6 -58°; C6-C7-C8-F9 -174°; C17-C18-O19-H43 110°; hydrogen bond O19-H···N13 1.88 Å | 5.63 |
| 4 | C1-C2-C5-C6 56°; C6-C7-C8-F9 56°; C17-C18-O19-H43 -72° | 9.51 |
| 5 | C1-C2-C5-C6 68°; C6-C7-C8-F9 -175°; C17-C18-O19-H43 -64° | 9.82 |

### NC[C@H](S)C(=O)O

| conformer | shape | ΔE (kcal/mol) |
| --- | --- | --- |
| 1 | H8-N1-C2-C3 -166°; N1-C2-C3-S4 55°; C2-C3-S4-H13 -37°; C2-C3-C5-O6 20°; C3-C5-O7-H14 -177° | 0.00 |
| 2 | H8-N1-C2-C3 -71°; N1-C2-C3-S4 65°; C2-C3-S4-H13 -171°; C2-C3-C5-O6 -151°; C3-C5-O7-H14 1°; hydrogen bond O7-H···N1 1.76 Å | 0.14 |
| 3 | H8-N1-C2-C3 -76°; N1-C2-C3-S4 61°; C2-C3-S4-H13 -83°; C2-C3-C5-O6 -139°; C3-C5-O7-H14 -6°; hydrogen bond O7-H···N1 1.80 Å | 0.25 |
| 4 | H8-N1-C2-C3 -71°; N1-C2-C3-S4 58°; C2-C3-S4-H13 71°; C2-C3-C5-O6 -140°; C3-C5-O7-H14 -5°; hydrogen bond O7-H···N1 1.77 Å | 1.10 |
| 5 | H8-N1-C2-C3 55°; N1-C2-C3-S4 -60°; C2-C3-S4-H13 -67°; C2-C3-C5-O6 50°; C3-C5-O7-H14 -179° | 1.26 |